A relaxed molecule: calculated positions (bohr); atoms in the order of the SMILES, hydrogens last

Positions:
N1 -3.419 3.699 -1.866
C2 -2.313 1.929 -1.226
C3 -0.796 -0.286 -0.475
O4 -2.467 -2.135 0.449
C5 0.609 -1.341 -2.788
S6 2.682 0.860 -4.374
C7 1.059 0.497 1.582
C8 0.265 0.572 4.213
O9 1.683 -1.543 3.230
H10 -1.462 -3.173 1.570
H11 1.809 -2.881 -2.135
H12 -0.776 -2.109 -4.096
H13 0.862 2.387 -5.241
H14 2.637 1.636 0.952
H15 1.302 1.741 5.529
H16 -1.677 0.147 4.677

Bonds of each atom but hydrogen, with their lengths:
N1: C2 2.183
C2: N1 2.183, C3 2.788
C3: C2 2.788, O4 2.658, C5 2.905, C7 2.878
O4: C3 2.658, H10 1.829
C5: C3 2.905, S6 3.414, H11 2.059, H12 2.054
S6: C5 3.414, H13 2.529
C7: C3 2.878, C8 2.749, O9 2.696, H14 2.046
C8: C7 2.749, O9 2.730, H15 2.043, H16 2.041
O9: C7 2.696, C8 2.730

Triple bond: N1#C2

SMILES: N#C[C@@](O)(CS)[C@H]1CO1